Tautomeric equilibria, computed (gas phase, 298.15 K, machine-learned potential, ±0.5 kcal/mol):

| tautomer A | tautomer B | ΔH (A to B) (kcal/mol) | ΔG (A to B) (kcal/mol) |
| --- | --- | --- | --- |
| C#CC(C)(C)CNC(C)=O | C#CC(C)(C)CN=C(C)O | 13.8 | 14.4 |
| C#CC(C)(C)CNC(C)=O | C#CC(C)(C)CNC(=C)O | 25.3 | 26.2 |
| C#CC(C)(C)COC(C)=O | C#CC(C)(C)COC(=C)O | 25.9 | 26.6 |